## Geometry and vibrations (calculated, isolated molecules, Å, at the energy minimum)

### CS[C@@H]1CCC[C@@H](C(C)=O)C[C@@H]2CC[C@H]21, C13H22OS

37
CS[C@@H]1CCC[C@@H](C(C)=O)C[C@@H]2CC[C@H]21
C -2.366 0.607 3.754
S -2.443 -0.658 2.475
C -1.031 -0.174 1.429
C -1.284 1.173 0.762
C -0.150 1.656 -0.147
C -0.265 1.200 -1.617
C 0.873 0.304 -2.129
C 2.232 0.890 -1.786
C 2.473 2.327 -2.187
O 3.092 0.246 -1.225
C 0.741 -1.157 -1.718
C 0.602 -1.474 -0.240
C 0.572 -2.983 0.088
C -0.487 -2.702 1.168
C -0.774 -1.341 0.491
H -3.075 0.313 4.525
H -2.646 1.589 3.379
H -1.370 0.646 4.191
H -0.164 -0.086 2.095
H -2.218 1.120 0.199
H -1.440 1.912 1.549
H 0.807 1.342 0.279
H -0.139 2.746 -0.124
H -1.202 0.658 -1.761
H -0.331 2.082 -2.256
H 0.827 0.335 -3.225
H 2.093 2.524 -3.189
H 1.944 2.988 -1.501
H 3.536 2.542 -2.136
H 1.618 -1.695 -2.085
H -0.127 -1.577 -2.237
H 1.384 -0.982 0.339
H 1.506 -3.447 0.394
H 0.153 -3.546 -0.747
H -1.314 -3.399 1.276
H -0.034 -2.545 2.147
H -1.593 -1.434 -0.230

Harmonic vibrations (cm^-1): 43, 52, 60, 81, 118, 120, 136, 145, 170, 194, 225, 231, 258, 283, 311, 330, 361, 390, 412, 457, 473, 505, 562, 617, 695, 729, 737, 757, 793, 815, 831, 872, 882, 934, 942, 963, 968, 972, 981, 994, 1006, 1020, 1048, 1055, 1078, 1107, 1122, 1132, 1152, 1162, 1187, 1195, 1208, 1219, 1240, 1251, 1260, 1265, 1272, 1293, 1300, 1316, 1332, 1355, 1361, 1367, 1378, 1381, 1391, 1394, 1405, 1415, 1471, 1474, 1476, 1485, 1486, 1491, 1495, 1499, 1505, 1506, 1765, 2995, 2997, 3016, 3025, 3027, 3032, 3039, 3041, 3045, 3050, 3061, 3064, 3067, 3075, 3078, 3086, 3115, 3116, 3128, 3129, 3142, 3160
Zero-point energy: 863 kJ/mol
Entropy at 298.15 K (vibrations below 60 cm^-1 counted as 60): 537.2 J/(mol K)
Rotational constants (GHz): 0.868, 0.343, 0.276

### CS[C@@H]1CCC[C@@H](C(C)=O)C[C@H]2CC[C@H]21, C13H22OS

37
CS[C@@H]1CCC[C@@H](C(C)=O)C[C@H]2CC[C@H]21
C 1.320 2.956 2.587
S 1.405 1.212 3.029
C 0.760 0.427 1.508
C 1.849 0.482 0.427
C 1.687 -0.400 -0.812
C 0.515 -0.039 -1.738
C -0.631 -1.060 -1.684
C -0.181 -2.380 -2.291
C 0.294 -2.357 -3.726
O -0.180 -3.412 -1.655
C -1.174 -1.256 -0.278
C -1.601 0.029 0.398
C -2.306 -0.098 1.761
C -1.635 1.218 2.191
C -0.582 1.024 1.069
H 1.728 3.504 3.433
H 0.290 3.271 2.428
H 1.918 3.178 1.707
H 0.624 -0.609 1.831
H 1.952 1.522 0.101
H 2.792 0.215 0.906
H 1.615 -1.447 -0.506
H 2.620 -0.320 -1.373
H 0.864 0.048 -2.768
H 0.119 0.942 -1.476
H -1.433 -0.686 -2.332
H -0.261 -1.638 -4.325
H 1.345 -2.066 -3.747
H 0.206 -3.354 -4.147
H -2.036 -1.926 -0.324
H -0.438 -1.782 0.331
H -2.232 0.611 -0.280
H -3.393 -0.149 1.765
H -1.910 -0.946 2.322
H -1.261 1.289 3.209
H -2.270 2.077 1.975
H -0.378 1.921 0.483

Harmonic vibrations (cm^-1): 42, 49, 72, 90, 110, 134, 144, 168, 187, 206, 230, 256, 265, 286, 310, 327, 404, 414, 424, 465, 490, 504, 563, 638, 664, 725, 756, 769, 781, 806, 814, 881, 904, 910, 934, 962, 964, 972, 980, 986, 1001, 1014, 1034, 1051, 1081, 1098, 1106, 1144, 1148, 1158, 1174, 1194, 1216, 1221, 1238, 1259, 1266, 1270, 1281, 1282, 1295, 1313, 1325, 1336, 1354, 1366, 1378, 1384, 1389, 1394, 1403, 1422, 1475, 1478, 1485, 1486, 1486, 1488, 1494, 1506, 1507, 1512, 1763, 3003, 3018, 3022, 3028, 3034, 3043, 3044, 3045, 3051, 3053, 3054, 3066, 3071, 3083, 3087, 3092, 3113, 3117, 3129, 3135, 3142, 3159
Zero-point energy: 864 kJ/mol
Entropy at 298.15 K (vibrations below 60 cm^-1 counted as 60): 528.9 J/(mol K)
Rotational constants (GHz): 0.984, 0.320, 0.275

### O=C(NCCl)c1cccc(Cc2ccccc2)c1, C15H14ClNO

32
O=C(NCCl)c1cccc(Cc2ccccc2)c1
O 0.477 -1.005 4.028
C 0.168 -0.848 2.863
N -1.080 -1.176 2.393
C -2.129 -1.494 3.284
Cl -3.131 -0.052 3.720
C 1.132 -0.335 1.844
C 2.492 -0.504 2.100
C 3.424 -0.053 1.178
C 3.005 0.578 0.010
C 1.650 0.774 -0.249
C 1.197 1.500 -1.496
C -0.068 0.933 -2.085
C -1.265 1.641 -2.037
C -2.439 1.090 -2.547
C -2.425 -0.178 -3.111
C -1.231 -0.894 -3.165
C -0.064 -0.343 -2.654
C 0.720 0.307 0.679
H -1.304 -0.990 1.432
H -2.817 -2.204 2.842
H -1.706 -1.864 4.210
H 2.792 -0.990 3.017
H 4.479 -0.195 1.364
H 3.738 0.925 -0.707
H 1.041 2.555 -1.260
H 2.001 1.460 -2.233
H -1.281 2.630 -1.597
H -3.361 1.653 -2.501
H -3.333 -0.607 -3.508
H -1.211 -1.881 -3.607
H 0.860 -0.906 -2.688
H -0.331 0.477 0.481

Harmonic vibrations (cm^-1): 8, 21, 29, 38, 48, 74, 118, 160, 200, 231, 290, 312, 320, 342, 386, 410, 435, 462, 481, 501, 539, 561, 626, 629, 670, 697, 705, 713, 753, 760, 788, 822, 838, 861, 891, 911, 932, 944, 956, 989, 1005, 1007, 1017, 1019, 1022, 1050, 1079, 1099, 1112, 1169, 1172, 1184, 1199, 1200, 1224, 1232, 1263, 1290, 1312, 1335, 1347, 1351, 1356, 1366, 1463, 1480, 1482, 1491, 1517, 1533, 1554, 1632, 1636, 1653, 1656, 1751, 3038, 3082, 3126, 3170, 3170, 3172, 3174, 3187, 3197, 3197, 3204, 3208, 3216, 3654
Zero-point energy: 673 kJ/mol
Entropy at 298.15 K (vibrations below 60 cm^-1 counted as 60): 541.0 J/(mol K)
Rotational constants (GHz): 0.419, 0.264, 0.180